Computed reaction enthalpies from bond strengths (isolated molecules, 298.15 K, bond dissociation enthalpies in kcal/mol, from a machine-learned potential, ±0.5 kcal/mol)

CCc1ccc(NC(C)=O)nn1 + N (ammonia) → CC(=O)Nc1ccc(CN)nn1 + C (methane): ΔH 6.6 kcal/mol
  broken: C-C in CCc1ccc(NC(C)=O)nn1 79.2, N-H in N (ammonia) 107.2
  formed: C-N in CC(=O)Nc1ccc(CN)nn1 75.1, C-H in C (methane) 104.7

CCc1ccc(OC)nn1 + O (water) → CO (methanol) + CCc1ccc(O)nn1: ΔH 3.5 kcal/mol
  broken: C-O in CCc1ccc(OC)nn1 74.9, O-H in O (water) 118.6
  formed: C-O in CO (methanol) 91.8, O-H in CCc1ccc(O)nn1 98.2